**Computed conformers (gas phase, atoms numbered as in the SMILES, hydrogens last, machine-learned potential, ±0.1 kcal/mol)**

**C=CN(C)CC(C)C**

conformer	shape	energy above the lowest (kcal/mol)
1	C1-C2-N3-C4 5°; C2-N3-C5-C6 -90°; N3-C5-C6-C7 -177°	0.00
2	C1-C2-N3-C4 154°; C2-N3-C5-C6 -86°; N3-C5-C6-C7 -64°	1.08
3	C1-C2-N3-C4 -5°; C2-N3-C5-C6 -88°; N3-C5-C6-C7 -60°	1.54
4	C1-C2-N3-C4 -165°; C2-N3-C5-C6 114°; N3-C5-C6-C7 -63°	1.86
5	C1-C2-N3-C4 -171°; C2-N3-C5-C6 -76°; N3-C5-C6-C7 -63°	2.05

**C=CN(C)CC(F)F**

conformer	shape	energy above the lowest (kcal/mol)
1	C1-C2-N3-C4 5°; C2-N3-C5-C6 -75°; N3-C5-C6-F7 -67°	0.00
2	C1-C2-N3-C4 160°; C2-N3-C5-C6 75°; N3-C5-C6-F7 -174°	0.57
3	C1-C2-N3-C4 -5°; C2-N3-C5-C6 80°; N3-C5-C6-F7 -58°	1.12

**C=CN(C)C[C@H]1CO1**

conformer	shape	energy above the lowest (kcal/mol)
1	C1-C2-N3-C4 7°; C2-N3-C5-C6 -80°; N3-C5-C6-C7 -151°	0.00
2	C1-C2-N3-C4 -152°; C2-N3-C5-C6 -77°; N3-C5-C6-C7 -152°	0.71
3	C1-C2-N3-C4 165°; C2-N3-C5-C6 84°; N3-C5-C6-C7 -17°	0.91
4	C1-C2-N3-C4 7°; C2-N3-C5-C6 -75°; N3-C5-C6-C7 96°	1.01